Electron affinities of radicals (calculated, gas phase, 298.15 K, ±2 kJ/mol)

radical	anion	electron affinity (kJ/mol)
[NH]N1CCC(Cl)CC1=O	[NH-]N1CCC(Cl)CC1=O	111
CC(C)(C)CC(N)CC[O]	CC(C)(C)CC(N)CC[O-]	215